Computed isomers (isolated molecules, 298.15 K):

**C11H11NO3 (±1 kJ/mol)**

isomer	enthalpy above the lowest of these (kJ/mol)
C[C@H]1C(=O)NC(=O)[C@H]1Oc1ccccc1	4.4
C[C@H]1C(=O)NC(=O)[C@@H]1Oc1ccccc1	0.0

**C10H11NO4 (±1 kJ/mol)**

isomer	enthalpy above the lowest of these (kJ/mol)
C=C[C@H](OC/C=C\[N+](=O)[O-])c1ccco1	6.9
C=C[C@H](OC/C=C/[N+](=O)[O-])c1ccco1	0.0

**C6H3N5O2S (±3 kJ/mol)**

isomer	enthalpy above the lowest of these (kJ/mol)
O=C(Oc1nnns1)c1cccnn1	144.2
O=C(Oc1nnsn1)c1ccnnc1	88.3
O=C(Oc1nnns1)c1ccncn1	53.0
O=C(Oc1nnsn1)c1ccncn1	0.0

**C7H10F2S2 (±0.9 kJ/mol)**

isomer	enthalpy above the lowest of these (kJ/mol)
FC(F)C1C[C@H]2SCS[C@@H]2C1	23.7
FC(F)[C@H]1C[C@H]2SCS[C@H]2C1	1.4
FC(F)[C@@H]1C[C@H]2SCS[C@H]2C1	0.0